Bonds broken and formed (calculated, gas phase, 298.15 K, bond dissociation enthalpies in kcal/mol, ±0.5 kcal/mol):

CC(C)c1cocc1N(C)C + Br → CC(C)Br + CN(C)c1ccoc1; broken C-C in CC(C)c1cocc1N(C)C 107.0, Br-H in Br 87.2; formed C-Br in CC(C)Br 71.2, C-H in CN(C)c1ccoc1 119.5; ΔH 194.2 - 190.7 = 3.5 kcal/mol